Enthalpies of homolysis of C#CCNCC1CC1, computed (isolated molecules, 298.15 K, ±0.02 eV):

bond: radicals formed; enthalpy of homolysis (eV)
C-H: [C]#CCNCC1CC1 + hydrogen atom ([H]); 5.741
C-C: [C]#C + [CH2]NCC1CC1; 5.059
C-H: C#CCNCC1[CH]C1 + hydrogen atom ([H]); 4.725
C-H: C#CCNC[C]1CC1 + hydrogen atom ([H]); 4.662
N-H: C#CC[N]CC1CC1 + hydrogen atom ([H]); 4.196
C-C: C#CCN[CH2] + [CH]1CC1; 4.029
C-H: C#CCN[CH]C1CC1 + hydrogen atom ([H]); 4.028
C-N: C#CC[NH] + [CH2]C1CC1; 3.557
C-H: C#C[CH]NCC1CC1 + hydrogen atom ([H]); 3.526
C-N: C#C[CH2] + [NH]CC1CC1; 3.086